# Computed conformers of N#Cc1ccc(C/C(O)=C/CF)cc1 (isolated molecules, atoms numbered as in the SMILES, hydrogens last, ±0.004 eV)

| conformer | shape | energy above the lowest (eV) |
| --- | --- | --- |
| 1 | C5-C6-C7-C8 92°; C6-C7-C8-O9 178°; C7-C8-O9-H19 169°; C8-C10-C11-F12 32° | 0.000 |
| 2 | C5-C6-C7-C8 -89°; C6-C7-C8-O9 -180°; C7-C8-O9-H19 180°; C8-C10-C11-F12 0° | 0.002 |
| 3 | C5-C6-C7-C8 80°; C6-C7-C8-O9 67°; C7-C8-O9-H19 -171°; C8-C10-C11-F12 -23° | 0.019 |
| 4 | C5-C6-C7-C8 -91°; C6-C7-C8-O9 -66°; C7-C8-O9-H19 -171°; C8-C10-C11-F12 -32° | 0.019 |